## Effects of one substituent, calculated (isolated molecules, 298.15 K, machine-learned potential, ±0.5 kcal/mol)

### Bond dissociation enthalpy

substituent: molecule | product | bond dissociation enthalpy (kcal/mol)
aminomethyl: NCCNc1cccc(F)c1 | NCCNc1c[c]cc(F)c1 + [H] | 112.6
amino: NCNc1cccc(F)c1 | NCNc1c[c]cc(F)c1 + [H] | 112.7
methoxycarbonyl: COC(=O)CNc1cccc(F)c1 | COC(=O)CNc1c[c]cc(F)c1 + [H] | 112.8
acetoxy: CC(=O)OCNc1cccc(F)c1 | CC(=O)OCNc1c[c]cc(F)c1 + [H] | 112.9
benzyl: Fc1cccc(NCCc2ccccc2)c1 | Fc1c[c]cc(NCCc2ccccc2)c1 + [H] | 112.7
acetyl: CC(=O)CNc1cccc(F)c1 | CC(=O)CNc1c[c]cc(F)c1 + [H] | 112.8
tert-butyl: CC(C)(C)CNc1cccc(F)c1 | CC(C)(C)CNc1c[c]cc(F)c1 + [H] | 112.7
dimethylamino: CN(C)CNc1cccc(F)c1 | CN(C)CNc1c[c]cc(F)c1 + [H] | 112.7
phenyl: Fc1cccc(NCc2ccccc2)c1 | Fc1c[c]cc(NCc2ccccc2)c1 + [H] | 112.7
hydroxymethyl: OCCNc1cccc(F)c1 | OCCNc1c[c]cc(F)c1 + [H] | 112.7
chloro: Fc1cccc(NCCl)c1 | Fc1c[c]cc(NCCl)c1 + [H] | 113.1
hydroxy: OCNc1cccc(F)c1 | OCNc1c[c]cc(F)c1 + [H] | 112.9
acetamido: CC(=O)NCNc1cccc(F)c1 | CC(=O)NCNc1c[c]cc(F)c1 + [H] | 112.8
cyano: N#CCNc1cccc(F)c1 | N#CCNc1c[c]cc(F)c1 + [H] | 113.1
vinyl: C=CCNc1cccc(F)c1 | C=CCNc1c[c]cc(F)c1 + [H] | 112.7
cyclopropyl: Fc1cccc(NCC2CC2)c1 | Fc1c[c]cc(NCC2CC2)c1 + [H] | 112.7
formyl: O=CCNc1cccc(F)c1 | O=CCNc1c[c]cc(F)c1 + [H] | 112.8
methylsulfonyl: CS(=O)(=O)CNc1cccc(F)c1 | CS(=O)(=O)CNc1c[c]cc(F)c1 + [H] | 113.1
carboxy: O=C(O)CNc1cccc(F)c1 | O=C(O)CNc1c[c]cc(F)c1 + [H] | 112.8
methoxy: COCNc1cccc(F)c1 | COCNc1c[c]cc(F)c1 + [H] | 112.8
carbamoyl: NC(=O)CNc1cccc(F)c1 | NC(=O)CNc1c[c]cc(F)c1 + [H] | 113.0
ethyl: CCCNc1cccc(F)c1 | CCCNc1c[c]cc(F)c1 + [H] | 112.7
mercapto: Fc1cccc(NCS)c1 | Fc1c[c]cc(NCS)c1 + [H] | 112.9
fluoro: FCNc1cccc(F)c1 | FCNc1c[c]cc(F)c1 + [H] | 113.0
methyl: CCNc1cccc(F)c1 | CCNc1c[c]cc(F)c1 + [H] | 112.7
bromo: Fc1cccc(NCBr)c1 | Fc1c[c]cc(NCBr)c1 + [H] | 113.1
nitro: O=[N+]([O-])CNc1cccc(F)c1 | O=[N+]([O-])CNc1c[c]cc(F)c1 + [H] | 113.3
isopropyl: CC(C)CNc1cccc(F)c1 | CC(C)CNc1c[c]cc(F)c1 + [H] | 112.6
trifluoromethyl: Fc1cccc(NCC(F)(F)F)c1 | Fc1c[c]cc(NCC(F)(F)F)c1 + [H] | 113.0
ethynyl: C#CCNc1cccc(F)c1 | C#CCNc1c[c]cc(F)c1 + [H] | 112.8
H: CNc1cccc(F)c1 | CNc1c[c]cc(F)c1 + [H] | 112.7
methylthio: CSCNc1cccc(F)c1 | CSCNc1c[c]cc(F)c1 + [H] | 112.8

substituent: molecule | product | bond dissociation enthalpy (kcal/mol)
mercapto: FC(F)(F)c1cccc(S)n1 | FC(F)(F)c1[c]ccc(S)n1 + [H] | 115.4
ethyl: CCc1cccc(C(F)(F)F)n1 | CCc1cc[c]c(C(F)(F)F)n1 + [H] | 114.7
phenyl: FC(F)(F)c1cccc(-c2ccccc2)n1 | FC(F)(F)c1[c]ccc(-c2ccccc2)n1 + [H] | 114.9
acetamido: CC(=O)Nc1cccc(C(F)(F)F)n1 | CC(=O)Nc1cc[c]c(C(F)(F)F)n1 + [H] | 115.6
tert-butyl: CC(C)(C)c1cccc(C(F)(F)F)n1 | CC(C)(C)c1cc[c]c(C(F)(F)F)n1 + [H] | 114.7
H: FC(F)(F)c1ccccn1 | FC(F)(F)c1[c]cccn1 + [H] | 114.4
vinyl: C=Cc1cccc(C(F)(F)F)n1 | C=Cc1cc[c]c(C(F)(F)F)n1 + [H] | 114.9
formyl: O=Cc1cccc(C(F)(F)F)n1 | O=Cc1cc[c]c(C(F)(F)F)n1 + [H] | 114.9
benzyl: FC(F)(F)c1cccc(Cc2ccccc2)n1 | FC(F)(F)c1[c]ccc(Cc2ccccc2)n1 + [H] | 114.8
carbamoyl: NC(=O)c1cccc(C(F)(F)F)n1 | NC(=O)c1cc[c]c(C(F)(F)F)n1 + [H] | 114.9
bromo: FC(F)(F)c1cccc(Br)n1 | FC(F)(F)c1[c]ccc(Br)n1 + [H] | 115.4
methoxycarbonyl: COC(=O)c1cccc(C(F)(F)F)n1 | COC(=O)c1cc[c]c(C(F)(F)F)n1 + [H] | 114.8
trifluoromethyl: FC(F)(F)c1cccc(C(F)(F)F)n1 | FC(F)(F)c1[c]ccc(C(F)(F)F)n1 + [H] | 115.2
methoxy: COc1cccc(C(F)(F)F)n1 | COc1cc[c]c(C(F)(F)F)n1 + [H] | 115.8
hydroxy: Oc1cccc(C(F)(F)F)n1 | Oc1cc[c]c(C(F)(F)F)n1 + [H] | 115.9
cyclopropyl: FC(F)(F)c1cccc(C2CC2)n1 | FC(F)(F)c1[c]ccc(C2CC2)n1 + [H] | 115.0
methylthio: CSc1cccc(C(F)(F)F)n1 | CSc1cc[c]c(C(F)(F)F)n1 + [H] | 115.3
cyano: N#Cc1cccc(C(F)(F)F)n1 | N#Cc1cc[c]c(C(F)(F)F)n1 + [H] | 115.2
hydroxymethyl: OCc1cccc(C(F)(F)F)n1 | OCc1cc[c]c(C(F)(F)F)n1 + [H] | 115.3
carboxy: O=C(O)c1cccc(C(F)(F)F)n1 | O=C(O)c1cc[c]c(C(F)(F)F)n1 + [H] | 115.5
nitro: O=[N+]([O-])c1cccc(C(F)(F)F)n1 | O=[N+]([O-])c1cc[c]c(C(F)(F)F)n1 + [H] | 115.7
chloro: FC(F)(F)c1cccc(Cl)n1 | FC(F)(F)c1[c]ccc(Cl)n1 + [H] | 115.5
dimethylamino: CN(C)c1cccc(C(F)(F)F)n1 | CN(C)c1cc[c]c(C(F)(F)F)n1 + [H] | 115.8
aminomethyl: NCc1cccc(C(F)(F)F)n1 | NCc1cc[c]c(C(F)(F)F)n1 + [H] | 114.7
isopropyl: CC(C)c1cccc(C(F)(F)F)n1 | CC(C)c1cc[c]c(C(F)(F)F)n1 + [H] | 114.7
fluoro: Fc1cccc(C(F)(F)F)n1 | Fc1cc[c]c(C(F)(F)F)n1 + [H] | 116.0
methylsulfonyl: CS(=O)(=O)c1cccc(C(F)(F)F)n1 | CS(=O)(=O)c1cc[c]c(C(F)(F)F)n1 + [H] | 115.2
acetoxy: CC(=O)Oc1cccc(C(F)(F)F)n1 | CC(=O)Oc1cc[c]c(C(F)(F)F)n1 + [H] | 115.6
acetyl: CC(=O)c1cccc(C(F)(F)F)n1 | CC(=O)c1cc[c]c(C(F)(F)F)n1 + [H] | 114.8
amino: Nc1cccc(C(F)(F)F)n1 | Nc1cc[c]c(C(F)(F)F)n1 + [H] | 115.8
ethynyl: C#Cc1cccc(C(F)(F)F)n1 | C#Cc1cc[c]c(C(F)(F)F)n1 + [H] | 114.9

### Proton affinity

substituent: molecule | product | proton affinity (kcal/mol)
hydroxy: Oc1c[nH]c(F)n1 | Oc1c[nH]c(F)[nH+]1 | 212.0
trifluoromethyl: Fc1nc(C(F)(F)F)c[nH]1 | Fc1[nH]cc(C(F)(F)F)[nH+]1 | 204.2
mercapto: Fc1nc(S)c[nH]1 | Fc1[nH]cc(S)[nH+]1 | 214.4
cyano: N#Cc1c[nH]c(F)n1 | N#Cc1c[nH]c(F)[nH+]1 | 200.8
tert-butyl: CC(C)(C)c1c[nH]c(F)n1 | CC(C)(C)c1c[nH]c(F)[nH+]1 | 221.4
carboxy: O=C(O)c1c[nH]c(F)n1 | O=C(O)c1c[nH]c(F)[nH+]1 | 211.4
ethyl: CCc1c[nH]c(F)n1 | CCc1c[nH]c(F)[nH+]1 | 220.1
phenyl: Fc1nc(-c2ccccc2)c[nH]1 | Fc1[nH]cc(-c2ccccc2)[nH+]1 | 218.8
benzyl: Fc1nc(Cc2ccccc2)c[nH]1 | Fc1[nH]cc(Cc2ccccc2)[nH+]1 | 222.5
ethynyl: C#Cc1c[nH]c(F)n1 | C#Cc1c[nH]c(F)[nH+]1 | 214.4
aminomethyl: NCc1c[nH]c(F)n1 | NCc1c[nH]c(F)[nH+]1 | 223.6
fluoro: Fc1c[nH]c(F)n1 | Fc1c[nH]c(F)[nH+]1 | 205.1
methylsulfonyl: CS(=O)(=O)c1c[nH]c(F)n1 | CS(=O)(=O)c1c[nH]c(F)[nH+]1 | 206.6
nitro: O=[N+]([O-])c1c[nH]c(F)n1 | O=[N+]([O-])c1c[nH]c(F)[nH+]1 | 199.8
H: Fc1ncc[nH]1 | Fc1[nH]cc[nH+]1 | 215.5
isopropyl: CC(C)c1c[nH]c(F)n1 | CC(C)c1c[nH]c(F)[nH+]1 | 220.8
methoxycarbonyl: COC(=O)c1c[nH]c(F)n1 | COC(=O)c1c[nH]c(F)[nH+]1 | 215.8
vinyl: C=Cc1c[nH]c(F)n1 | C=Cc1c[nH]c(F)[nH+]1 | 217.1
acetamido: CC(=O)Nc1c[nH]c(F)n1 | CC(=O)Nc1c[nH]c(F)[nH+]1 | 218.9
acetyl: CC(=O)c1c[nH]c(F)n1 | CC(=O)c1c[nH]c(F)[nH+]1 | 213.5
methoxy: COc1c[nH]c(F)n1 | COc1c[nH]c(F)[nH+]1 | 217.4
methyl: Cc1c[nH]c(F)n1 | Cc1c[nH]c(F)[nH+]1 | 219.3
amino: Nc1c[nH]c(F)n1 | Nc1c[nH]c(F)[nH+]1 | 217.8
acetoxy: CC(=O)Oc1c[nH]c(F)n1 | CC(=O)Oc1c[nH]c(F)[nH+]1 | 215.6
carbamoyl: NC(=O)c1c[nH]c(F)n1 | NC(=O)c1c[nH]c(F)[nH+]1 | 211.5
formyl: O=Cc1c[nH]c(F)n1 | O=Cc1c[nH]c(F)[nH+]1 | 209.8
bromo: Fc1nc(Br)c[nH]1 | Fc1[nH]cc(Br)[nH+]1 | 210.5
dimethylamino: CN(C)c1c[nH]c(F)n1 | CN(C)c1c[nH]c(F)[nH+]1 | 220.4
cyclopropyl: Fc1nc(C2CC2)c[nH]1 | Fc1[nH]cc(C2CC2)[nH+]1 | 221.4
methylthio: CSc1c[nH]c(F)n1 | CSc1c[nH]c(F)[nH+]1 | 216.7
hydroxymethyl: OCc1c[nH]c(F)n1 | OCc1c[nH]c(F)[nH+]1 | 219.4
chloro: Fc1nc(Cl)c[nH]1 | Fc1[nH]cc(Cl)[nH+]1 | 209.3